Computed geometry (gas phase, Å, at the energy minimum)

20
C5H12N2O
H 1.5901 -1.5994 1.9239
C -0.3392 0.5329 -1.7994
H 1.2570 1.4604 0.2808
H -1.0725 0.6524 -2.5986
H -0.7158 2.4305 -0.8248
C 0.3907 -0.3984 0.8433
H -1.7233 1.1026 -0.2599
H -0.0328 1.6015 1.4686
H -1.2415 -1.2905 -1.1000
N -0.8583 -0.9044 1.3790
C -0.7153 1.3677 -0.5824
C -0.2571 -0.9283 -1.4057
O 0.6789 -1.1254 -0.3469
H 0.6308 0.8529 -2.1872
C 0.2641 1.0932 0.5511
H 2.3449 -0.2877 1.3314
H -0.7793 -1.9077 1.4967
H 0.1062 -1.5452 -2.2249
N 1.4838 -0.6048 1.7605
H -1.0113 -0.5024 2.2947
SMILES: NC1(N)CCCCO1

25
C7H11N7
N 0.0129 -0.6679 -0.1049
H 1.5372 -2.7968 0.8519
H 0.3799 2.6699 2.2821
H -1.6497 -1.5601 -1.0357
C 1.3577 2.1614 0.4060
N 0.7431 -4.7267 0.3880
C -0.4400 0.6986 -0.3466
N -0.2888 -2.9404 -0.2495
C 0.5230 1.8204 1.6158
H 1.4098 1.0963 -1.5774
N -1.5699 0.7656 -1.2549
H -1.2729 0.5531 -2.2012
N -0.3965 -5.0486 -0.2970
C 0.7870 -3.4199 0.4038
H -1.3190 0.6101 1.6459
H 2.4173 2.3494 0.4997
C -0.7990 1.3276 1.0163
N 0.5967 2.9231 -0.6117
H -1.9118 1.7179 -1.2691
C 0.7989 1.4728 -0.7683
H 1.0172 1.0243 2.1726
H -1.4607 2.1715 0.8341
H 1.2500 3.4118 -1.2124
C -0.7045 -1.6205 -0.5070
N -1.0180 -3.9928 -0.6806
SMILES: N[C@]1(/N=C/n2cnnn2)CC[C@@H]2N[C@@H]21

36
C11H18F3N3S
C 4.5769 -0.6981 1.1035
C 2.4030 0.5494 1.3385
F 4.7357 -0.8536 2.4279
H 2.8960 0.8442 2.2650
C 2.3577 -1.9146 1.1696
C 3.1279 -0.6544 0.7073
H 0.3931 -2.0166 2.1580
N -1.0805 -0.1612 -1.8671
H 3.0142 -2.6489 1.6312
H 0.4809 0.6342 2.4134
H -2.8992 -1.3283 -0.3701
H -1.3994 2.4252 -1.6193
H -3.9041 -0.3859 -2.3454
C -3.9612 0.2565 -1.4706
F 5.2180 0.4289 0.7642
H -4.1837 2.4336 -1.5353
S -3.3076 1.9433 -3.6269
H 2.3777 1.4149 0.6803
C -2.1461 1.8679 -1.0562
C -3.4617 1.6767 -1.8374
C 1.0100 0.0269 1.6788
H -4.9970 0.2683 -1.1363
N 0.2307 -0.0375 0.4359
F 5.2233 -1.7121 0.5135
H 3.1190 -0.5790 -0.3781
C -1.6864 0.4536 -0.7134
C -3.0061 -0.2433 -0.3837
C 1.2905 -1.4004 2.1427
H 1.8908 -2.3862 0.3088
H -2.4380 0.9427 -3.8195
H -0.2262 0.3282 -2.1059
H -3.3249 0.0802 0.6073
H -0.8033 -1.1099 -1.6444
H 1.6881 -1.3557 3.1571
H -2.3371 2.3962 -0.1214
N -0.8709 0.5148 0.5282
SMILES: N[C@]1(/N=N/[C@H]2CC[C@H](C(F)(F)F)C2)CC[C@H](S)C1

36
C11H18F3N3S
H -0.1944 -4.2471 0.1698
C 0.3442 2.8635 -2.5358
C 1.6534 2.0286 -0.6593
F -0.3703 4.5972 -1.0964
H 0.3736 2.6790 -3.6082
S -0.8422 -3.8206 3.8237
F 0.3093 5.1593 -3.0613
H -0.4013 -0.0057 2.5842
C 0.0655 -3.7747 2.2436
H -1.3708 -2.5932 3.7126
C -0.4308 1.7535 -1.7960
C -0.3286 4.2002 -2.3776
H -1.1096 2.1878 -1.0605
C -0.4489 -1.5799 1.3143
C 1.7682 2.8640 -1.9329
C 0.6389 0.9592 -1.0451
H 2.4521 2.3869 -2.6334
H 1.0945 -1.9174 2.8327
H 2.6038 1.6133 -0.3301
H 1.0930 0.1984 -1.6858
H 1.2363 2.6249 0.1538
H -1.5571 -4.7820 1.1631
H -2.3822 -2.5195 1.3797
H -1.7135 -2.4418 -0.2541
C -1.4702 -2.6174 0.7923
H 0.8216 -4.5516 2.3425
H -1.0190 1.1335 -2.4677
C 0.6843 -2.4074 1.9517
N 0.0590 0.3247 0.1363
H -1.8346 -0.2140 1.8704
H 2.1403 3.8696 -1.7491
N -1.0625 -0.7167 2.2933
H 1.4791 -2.5331 1.2145
F -1.5924 4.1745 -2.8210
C -0.8281 -3.9879 1.0215
N 0.1397 -0.9082 0.1143
SMILES: N[C@]1(/N=N/[C@@H]2CC[C@H](C(F)(F)F)C2)CC[C@H](S)C1